Effects of one substituent, computed (isolated molecules, 298.15 K, ±0.5 kcal/mol):

Bond dissociation enthalpy:

substituent  molecule                     product                              bond dissociation enthalpy (kcal/mol)
H            c1ccc(Cc2ccc3ccccc3c2)cc1    [c]1cccc2cc(Cc3ccccc3)ccc12 + [H]    113.0
methyl       Cc1cccc2ccc(Cc3ccccc3)cc12   Cc1cc[c]c2ccc(Cc3ccccc3)cc12 + [H]   113.2
mercapto     Sc1cccc2ccc(Cc3ccccc3)cc12   Sc1cc[c]c2ccc(Cc3ccccc3)cc12 + [H]   113.4
bromo        Brc1cccc2ccc(Cc3ccccc3)cc12  Brc1cc[c]c2ccc(Cc3ccccc3)cc12 + [H]  113.6
chloro       Clc1cccc2ccc(Cc3ccccc3)cc12  Clc1cc[c]c2ccc(Cc3ccccc3)cc12 + [H]  113.6
amino        Nc1cccc2ccc(Cc3ccccc3)cc12   Nc1cc[c]c2ccc(Cc3ccccc3)cc12 + [H]   113.8
fluoro       Fc1cccc2ccc(Cc3ccccc3)cc12   Fc1cc[c]c2ccc(Cc3ccccc3)cc12 + [H]   113.9
hydroxy      Oc1cccc2ccc(Cc3ccccc3)cc12   Oc1cc[c]c2ccc(Cc3ccccc3)cc12 + [H]   113.9

Deprotonation enthalpy:

substituent      molecule                   product                       deprotonation enthalpy (kcal/mol)
nitro            O=CN1CCOC([N+](=O)[O-])C1  O=CN1CCO[C-]([N+](=O)[O-])C1  350.0
formyl           O=CC1CN(C=O)CCO1           O=C[C-]1CN(C=O)CCO1           353.2
acetyl           CC(=O)C1CN(C=O)CCO1        CC(=O)[C-]1CN(C=O)CCO1        356.8
carboxy          O=CN1CCOC(C(=O)O)C1        O=CN1CCO[C-](C(=O)O)C1        358.4
methylsulfonyl   CS(=O)(=O)C1CN(C=O)CCO1    CS(=O)(=O)[C-]1CN(C=O)CCO1    360.7
methoxycarbonyl  COC(=O)C1CN(C=O)CCO1       COC(=O)[C-]1CN(C=O)CCO1       361.3
cyano            N#CC1CN(C=O)CCO1           N#C[C-]1CN(C=O)CCO1           361.5
carbamoyl        NC(=O)C1CN(C=O)CCO1        NC(=O)[C-]1CN(C=O)CCO1        365.5

substituent      molecule                product                     deprotonation enthalpy (kcal/mol)
nitro            NCCC(=O)NC[N+](=O)[O-]  NCCC(=O)N[CH-][N+](=O)[O-]  346.3
formyl           NCCC(=O)NCC=O           NCCC(=O)N[CH-]C=O           351.0
acetyl           CC(=O)CNC(=O)CCN        CC(=O)[CH-]NC(=O)CCN        352.2
carboxy          NCCC(=O)NCC(=O)O        NCCC(=O)N[CH-]C(=O)O        357.0
cyano            N#CCNC(=O)CCN           N#C[CH-]NC(=O)CCN           359.9
methoxycarbonyl  COC(=O)CNC(=O)CCN       COC(=O)[CH-]NC(=O)CCN       360.1
methylsulfonyl   CS(=O)(=O)CNC(=O)CCN    CS(=O)(=O)[CH-]NC(=O)CCN    361.6
carbamoyl        NCCC(=O)NCC(N)=O        NCCC(=O)N[CH-]C(N)=O        363.0